**Computed conformers (isolated molecules, atoms numbered as in the SMILES, hydrogens last, from a machine-learned potential, ±0.1 kcal/mol)**

**CN[C@@H]1C[C@@H](CCCc2cccc([Si](C)(C)C)c2)C[C@@H](C)N1**

conformer  shape                                                                                                                                                 energy above the lowest (kcal/mol)
1          C1-N2-C3-C4 51°; C4-C5-C6-C7 -62°; C5-C6-C7-C8 -58°; C6-C7-C8-C9 -53°; C7-C8-C9-C10 -70°; N2 on C3 axial; C6 on C5 equatorial; C21 on C20 equatorial  0.00
2          C1-N2-C3-C4 -65°; C4-C5-C6-C7 175°; C5-C6-C7-C8 -130°; C6-C7-C8-C9 66°; C7-C8-C9-C10 79°                                                              0.80
3          C1-N2-C3-C4 -164°; C4-C5-C6-C7 -77°; C5-C6-C7-C8 -63°; C6-C7-C8-C9 -54°; C7-C8-C9-C10 -71°; N2 on C3 equatorial; C6 on C5 axial; C21 on C20 axial     0.86
4          C1-N2-C3-C4 -65°; C4-C5-C6-C7 -178°; C5-C6-C7-C8 176°; C6-C7-C8-C9 -180°; C7-C8-C9-C10 83°                                                            2.16
5          C1-N2-C3-C4 -165°; C4-C5-C6-C7 -58°; C5-C6-C7-C8 -56°; C6-C7-C8-C9 88°; C7-C8-C9-C10 66°; N2 on C3 equatorial; C6 on C5 axial; C21 on C20 axial       2.35

**CN[C@@H]1C[C@@H](CCO)[C@@]2(C)NCC[C@H]12**

conformer  shape                                                                                                       energy above the lowest (kcal/mol)
1          C1-N2-C3-C4 -75°; C4-C5-C6-C7 -179°; C5-C6-C7-O8 -87°; C6-C7-O8-H27 53°; hydrogen bond O8-H···N11 1.82 Å    0.00
2          C1-N2-C3-C4 -78°; C4-C5-C6-C7 61°; C5-C6-C7-O8 79°; C6-C7-O8-H27 -23°; hydrogen bond O8-H···N11 1.83 Å      0.69
3          C1-N2-C3-C4 -162°; C4-C5-C6-C7 -156°; C5-C6-C7-O8 -61°; C6-C7-O8-H27 -14°; hydrogen bond O8-H···N11 1.89 Å  0.96
4          C1-N2-C3-C4 -163°; C4-C5-C6-C7 62°; C5-C6-C7-O8 79°; C6-C7-O8-H27 -24°; hydrogen bond O8-H···N11 1.85 Å     2.45
5          C1-N2-C3-C4 -75°; C4-C5-C6-C7 -77°; C5-C6-C7-O8 -63°; C6-C7-O8-H27 -61°                                     3.96